Conformers, computed (gas phase, atoms numbered as in the SMILES, hydrogens last, machine-learned potential, ±0.1 kcal/mol)

C=CO[C@@H](/C=C/S(C)(=O)=O)CN:

{"conformer": "1", "shape": "C1-C2-O3-C4 -8°; C2-O3-C4-C5 81°; O3-C4-C5-C6 8°; C5-C6-S7-C8 -115°; O3-C4-C11-N12 62°", "relative_energy_kcal_per_mol": 0.00}
{"conformer": "2", "shape": "C1-C2-O3-C4 -8°; C2-O3-C4-C5 82°; O3-C4-C5-C6 1°; C5-C6-S7-C8 -110°; O3-C4-C11-N12 -63°", "relative_energy_kcal_per_mol": 0.47}
{"conformer": "3", "shape": "C1-C2-O3-C4 0°; C2-O3-C4-C5 158°; O3-C4-C5-C6 6°; C5-C6-S7-C8 115°; O3-C4-C11-N12 -58°", "relative_energy_kcal_per_mol": 0.50}
{"conformer": "4", "shape": "C1-C2-O3-C4 -171°; C2-O3-C4-C5 79°; O3-C4-C5-C6 3°; C5-C6-S7-C8 -116°; O3-C4-C11-N12 65°", "relative_energy_kcal_per_mol": 0.71}
{"conformer": "5", "shape": "C1-C2-O3-C4 -167°; C2-O3-C4-C5 74°; O3-C4-C5-C6 12°; C5-C6-S7-C8 116°; O3-C4-C11-N12 -59°", "relative_energy_kcal_per_mol": 0.74}

C=CO[C@@H](/C=C/S(C)(=O)=O)CO:

{"conformer": "1", "shape": "C1-C2-O3-C4 -7°; C2-O3-C4-C5 81°; O3-C4-C5-C6 5°; C5-C6-S7-C8 -112°; O3-C4-C11-O12 -60°", "relative_energy_kcal_per_mol": 0.00}
{"conformer": "2", "shape": "C1-C2-O3-C4 1°; C2-O3-C4-C5 155°; O3-C4-C5-C6 -3°; C5-C6-S7-C8 -111°; O3-C4-C11-O12 -60°", "relative_energy_kcal_per_mol": 0.86}
{"conformer": "3", "shape": "C1-C2-O3-C4 -177°; C2-O3-C4-C5 75°; O3-C4-C5-C6 5°; C5-C6-S7-C8 -112°; O3-C4-C11-O12 -60°", "relative_energy_kcal_per_mol": 0.89}
{"conformer": "4", "shape": "C1-C2-O3-C4 -5°; C2-O3-C4-C5 80°; O3-C4-C5-C6 10°; C5-C6-S7-C8 113°; O3-C4-C11-O12 178°", "relative_energy_kcal_per_mol": 1.08}
{"conformer": "5", "shape": "C1-C2-O3-C4 0°; C2-O3-C4-C5 156°; O3-C4-C5-C6 -7°; C5-C6-S7-C8 -113°; O3-C4-C11-O12 177°", "relative_energy_kcal_per_mol": 2.38}

C=CO[C@@H](/C=C\S(C)(=O)=O)CO:

{"conformer": "1", "shape": "C1-C2-O3-C4 -1°; C2-O3-C4-C5 76°; O3-C4-C5-C6 -154°; C5-C6-S7-C8 107°; O3-C4-C11-O12 -174°; hydrogen bond O12-H···O9 2.03 Å", "relative_energy_kcal_per_mol": 0.00}
{"conformer": "2", "shape": "C1-C2-O3-C4 2°; C2-O3-C4-C5 154°; O3-C4-C5-C6 -143°; C5-C6-S7-C8 92°; O3-C4-C11-O12 -173°; hydrogen bond O12-H···O10 1.99 Å", "relative_energy_kcal_per_mol": 0.97}
{"conformer": "3", "shape": "C1-C2-O3-C4 5°; C2-O3-C4-C5 164°; O3-C4-C5-C6 -148°; C5-C6-S7-C8 84°; O3-C4-C11-O12 123°; hydrogen bond O12-H···O9 1.95 Å", "relative_energy_kcal_per_mol": 1.32}
{"conformer": "4", "shape": "C1-C2-O3-C4 -2°; C2-O3-C4-C5 74°; O3-C4-C5-C6 -165°; C5-C6-S7-C8 111°; O3-C4-C11-O12 93°; hydrogen bond O12-H···O9 2.30 Å", "relative_energy_kcal_per_mol": 1.58}
{"conformer": "5", "shape": "C1-C2-O3-C4 163°; C2-O3-C4-C5 159°; O3-C4-C5-C6 -147°; C5-C6-S7-C8 99°; O3-C4-C11-O12 -173°; hydrogen bond O12-H···O9 2.01 Å", "relative_energy_kcal_per_mol": 1.96}